Conformers of C=C[C@@H](OC)O/C=C/CC(C)=O, calculated (isolated molecules, atoms numbered as in the SMILES, hydrogens last, machine-learned potential, ±0.004 eV)

conformer: shape | relative energy (eV)
- 1: C1-C2-C3-O4 -133°; C2-C3-O4-C5 65°; C2-C3-O6-C7 165°; C3-O6-C7-C8 9°; C7-C8-C9-C10 121° | 0.000
- 2: C1-C2-C3-O4 15°; C2-C3-O4-C5 -173°; C2-C3-O6-C7 -60°; C3-O6-C7-C8 -16°; C7-C8-C9-C10 -117° | 0.019
- 3: C1-C2-C3-O4 22°; C2-C3-O4-C5 73°; C2-C3-O6-C7 167°; C3-O6-C7-C8 7°; C7-C8-C9-C10 -110° | 0.019
- 4: C1-C2-C3-O4 121°; C2-C3-O4-C5 -173°; C2-C3-O6-C7 83°; C3-O6-C7-C8 -3°; C7-C8-C9-C10 115° | 0.029
- 5: C1-C2-C3-O4 127°; C2-C3-O4-C5 -173°; C2-C3-O6-C7 -65°; C3-O6-C7-C8 173°; C7-C8-C9-C10 -123° | 0.043